**LiF clusters by size (errors not measured), calculated**

| units | neighbours per atom | mean bond (Å) | binding energy per unit, from single units (eV) |
| --- | --- | --- | --- |
| 2 | 2.0 | 1.72 | 1.33 |
| 3 | 2.0 | 1.70 | 1.70 |
| 4 | 3.0 | 1.81 | 1.94 |
| 5 | 2.8 | 1.79 | 1.96 |
| 6 | 3.0 | 1.80 | 2.14 |
| 8 | 3.0 | 1.80 | 2.22 |